# Electron affinities of radicals, computed (isolated molecules, 298.15 K, from a machine-learned potential, ±0.5 kcal/mol)

radical	anion	electron affinity (kcal/mol)
CC(C)(C)C[N]CCN	CC(C)(C)C[N-]CCN	25.2
CC(C)(C)CNCC[NH]	CC(C)(C)CNCC[NH-]	23.1
[CH2]C(=O)OC=CCl	[CH2-]C(=O)OC=CCl	54.4
CO[CH]C(=O)c1cccc(N(C)C)c1	CO[CH-]C(=O)c1cccc(N(C)C)c1	38.3
[NH]C(=O)c1snnc1SCO	[NH-]C(=O)c1snnc1SCO	88.2
[CH2]C(=O)OC1CCCC(C=O)C1	[CH2-]C(=O)OC1CCCC(C=O)C1	45.6
CC(=O)OC1CCC[C](C=O)C1	CC(=O)OC1CCC[C-](C=O)C1	43.1
[CH2]C(=O)c1ccc(N(C)C)nn1	[CH2-]C(=O)c1ccc(N(C)C)nn1	46.6